# Enthalpies of homolysis, computed (isolated molecules, 298.15 K, ±0.5 kcal/mol)

## CCCc1cccs1

| bond | radicals formed | enthalpy of homolysis (kcal/mol) |
| --- | --- | --- |
| C-H | CCCc1cc[c]s1 + [H] | 117.5 |
| C-H | CCCc1[c]ccs1 + [H] | 115.3 |
| C-H | CCCc1c[c]cs1 + [H] | 115.2 |
| C-C | [CH2]CC + [c]1cccs1 | 108.1 |
| C-H | [CH2]CCc1cccs1 + [H] | 101.5 |
| C-H | C[CH]Cc1cccs1 + [H] | 99.1 |
| C-C | [CH3] + [CH2]Cc1cccs1 | 90.1 |
| C-H | CC[CH]c1cccs1 + [H] | 85.0 |
| C-C | [CH2]C + [CH2]c1cccs1 | 74.5 |

## CN(C)CCCC(N)=O

| bond | radicals formed | enthalpy of homolysis (kcal/mol) |
| --- | --- | --- |
| N-H | CN(C)CCCC([NH])=O + [H] | 112.6 |
| C-N | CN(C)CCC[C]=O + [NH2] | 100.1 |
| C-H | CN(C)C[CH]CC(N)=O + [H] | 98.0 |
| C-H | CN(C)CC[CH]C(N)=O + [H] | 95.7 |
| C-H | [CH2]N(C)CCCC(N)=O + [H] | 93.6 |
| C-H | CN(C)[CH]CCC(N)=O + [H] | 93.5 |
| C-C | [CH2]CCN(C)C + N[C]=O | 89.7 |
| C-C | [CH2]CN(C)C + [CH2]C(N)=O | 88.4 |
| C-C | [CH2]N(C)C + [CH2]CC(N)=O | 83.5 |
| C-N | C[N]C + [CH2]CCC(N)=O | 81.8 |
| C-N | [CH3] + C[N]CCCC(N)=O | 79.0 |